Computed enthalpies of isomers (isolated molecules, 298.15 K, ±0.2 kcal/mol)

C18H29F3O3:

isomer	relative enthalpy (kcal/mol)
CC(C)(C)[C@@H]1CO[C@@]23CC[C@]2(OC(F)(F)F)CC[C@@H](CCO)[C@@H]3C1	0.0
CC(C)(C)[C@@H]1CO[C@]23CC[C@@]2(OC(F)(F)F)CC[C@@H](CCO)[C@@H]3C1	3.3
CC(C)(C)[C@@H]1CO[C@]23CC[C@@]2(OC(F)(F)F)CC[C@@H](CCO)[C@H]3C1	7.1
CC(C)(C)[C@@H]1CO[C@@]23CC[C@@]2(OC(F)(F)F)CC[C@H](CCO)[C@H]3C1	8.1

C8H13NO:

isomer	relative enthalpy (kcal/mol)
C1CC([C@@H]2N[C@H]2[C@H]2CO2)C1	0.0
C1CC([C@@H]2N[C@H]2[C@@H]2CO2)C1	0.7
C1CC([C@@H]2N[C@@H]2[C@@H]2CO2)C1	2.1
C1CC([C@@H]2N[C@@H]2[C@H]2CO2)C1	2.2

C11H15NO2:

isomer	relative enthalpy (kcal/mol)
CN(C)CO/C=C\Oc1ccccc1	0.0
CN(C)CO/C=C/Oc1ccccc1	0.3